Enthalpies of isomers, computed (isolated molecules, 298.15 K)

C5H10ClNOS (±0.8 kJ/mol)

isomer	ΔH relative to the lowest isomer listed (kJ/mol)
CO/C(CCCl)=N\CS	15.8
CO/C(CCCl)=N/CS	0.0

C3H7B2NO5 (±0.9 kJ/mol)

isomer	ΔH relative to the lowest isomer listed (kJ/mol)
O=C(CB(O)O)/N=C/B(O)O	0.0
O=C(CB(O)O)/N=C\B(O)O	3.0

C14H24N4O3S (±4 kJ/mol)

isomer	ΔH relative to the lowest isomer listed (kJ/mol)
C[C@H](Oc1cscn1)[C@H]1C[C@H]([C@@H](N)O)[C@H](C(N)=O)[C@@H]1N(C)C	0.0
NC(=O)N1CC[C@H]2CC[C@H]([N+](=O)[O-])[C@]21NC[C@@H]1CCCCS1	161.0
CCC(C)(C)[C@H]1CCN(CO)[C@@H]1NS(=O)(=O)c1cccnn1	178.3

C7H13NOS (±0.8 kJ/mol)

isomer	ΔH relative to the lowest isomer listed (kJ/mol)
C=C(C)C/C(=N/CS)OC	17.0
C=C(C)C/C(=N\CS)OC	0.0

C13H21N3O5S (±1.3 kJ/mol)

isomer	ΔH relative to the lowest isomer listed (kJ/mol)
COC(=O)[C@H]1CC[C@H](COc2cnns2)C[C@](NO)(OC)C1	0.0
COC(=O)[C@H]1CC[C@@H](COc2cnns2)C[C@@](NO)(OC)C1	2.3
COC(=O)[C@H]1CC[C@H](COc2cnns2)C[C@@](NO)(OC)C1	0.1
COC(=O)[C@H]1CC[C@@H](COc2cnns2)C[C@](NO)(OC)C1	2.1

C5H10N2O (±0.8 kJ/mol)

isomer	ΔH relative to the lowest isomer listed (kJ/mol)
C=C(N)CO/C=C\N	0.0
C=C(N)CO/C=C/N	16.6

C13H24N2O4S2 (±1.3 kJ/mol)

isomer	ΔH relative to the lowest isomer listed (kJ/mol)
CCO[C@H]1CC[C@H]2[C@H]([N+](=O)[O-])C[C@@](NO)(SC)C[C@]2(S)C1	0.0
CCO[C@H]1CC[C@H]2[C@@H]([N+](=O)[O-])C[C@@](NO)(SC)C[C@]2(S)C1	28.8
CCO[C@H]1CC[C@@H]2[C@H]([N+](=O)[O-])C[C@](NO)(SC)C[C@@]2(S)C1	19.6
CCO[C@H]1CC[C@H]2[C@@H]([N+](=O)[O-])C[C@@](NO)(SC)C[C@@]2(S)C1	22.5

C9H14N2O (±2 kJ/mol)

isomer	ΔH relative to the lowest isomer listed (kJ/mol)
NCC[C@](N)(O)c1ccccc1	21.7
NC[C@](N)(O)Cc1ccccc1	16.9
NC(N)(O)CCc1ccccc1	0.0
CC(C)(C)[C@](O)(C#N)CCC#N	77.5
C#CC/C=C/N(C)CNC(C)=O	248.1
CN(/C=C/c1ccco1)CCN	189.6